Conformers, calculated (gas phase, atoms numbered as in the SMILES, hydrogens last, from a machine-learned potential, ±0.4 kJ/mol)

ONc1[nH]nc2cnc(C(F)(F)F)cc12:

conformer,shape,relative energy (kJ/mol)
1,H16-O1-N2-C3 -127°; O1-N2-C3-N4 14°; N8-C9-C10-F11 179°,0.0
2,H16-O1-N2-C3 123°; O1-N2-C3-N4 -108°; N8-C9-C10-F11 -62°,3.4

CCO[C@H]1C[C@@H]1Cl:

conformer,shape,relative energy (kJ/mol)
1,C1-C2-O3-C4 178°; C2-O3-C4-C5 -154°,0.0
2,C1-C2-O3-C4 -178°; C2-O3-C4-C5 82°,2.2
3,C1-C2-O3-C4 69°; C2-O3-C4-C5 -165°,3.4
4,C1-C2-O3-C4 -73°; C2-O3-C4-C5 -149°,3.9
5,C1-C2-O3-C4 -72°; C2-O3-C4-C5 96°,8.0

16
CCO[C@H]1C[C@@H]1Cl conformer 1, 0.0 kJ/mol
C 0.11 1.07 2.36
C -0.54 0.45 1.15
O 0.33 0.63 0.04
C -0.17 0.05 -1.11
C 0.82 -0.38 -2.14
C 0.09 -1.41 -1.33
Cl -1.13 -2.39 -2.11
H -0.53 0.95 3.23
H 1.06 0.59 2.56
H 0.28 2.13 2.20
H -1.51 0.93 0.93
H -0.72 -0.62 1.30
H -1.13 0.43 -1.45
H 0.55 -0.27 -3.17
H 1.86 -0.23 -1.89
H 0.63 -1.94 -0.57

16
CCO[C@H]1C[C@@H]1Cl conformer 2, 2.2 kJ/mol
C -1.49 0.74 2.00
C -1.18 0.41 0.56
O -0.01 -0.41 0.55
C 0.38 -0.74 -0.74
C 1.19 0.26 -1.53
C 1.83 -0.96 -0.94
Cl 2.35 -2.25 -2.00
H -1.66 -0.16 2.57
H -0.66 1.28 2.45
H -2.38 1.37 2.05
H -0.99 1.31 -0.03
H -2.01 -0.13 0.10
H -0.31 -1.37 -1.30
H 1.06 0.29 -2.60
H 1.42 1.20 -1.05
H 2.47 -0.84 -0.08

16
CCO[C@H]1C[C@@H]1Cl conformer 3, 3.4 kJ/mol
C 1.39 -0.54 -1.33
C 0.46 0.64 -1.50
O -0.76 0.52 -0.78
C -0.58 0.59 0.59
C -1.72 0.13 1.44
C -0.45 -0.67 1.38
Cl 0.60 -0.71 2.78
H 0.89 -1.46 -1.60
H 2.26 -0.42 -1.98
H 1.75 -0.62 -0.30
H 0.16 0.74 -2.54
H 0.96 1.57 -1.20
H -0.00 1.45 0.95
H -1.93 0.67 2.34
H -2.57 -0.28 0.92
H -0.46 -1.61 0.84

16
CCO[C@H]1C[C@@H]1Cl conformer 4, 3.9 kJ/mol
C -0.69 -0.85 2.01
C -1.00 0.32 1.10
O -1.01 -0.03 -0.28
C 0.25 -0.28 -0.79
C 0.46 0.05 -2.23
C 1.09 0.90 -1.17
Cl 2.83 0.84 -0.94
H 0.32 -1.21 1.87
H -0.79 -0.54 3.05
H -1.39 -1.66 1.82
H -0.28 1.13 1.25
H -2.00 0.71 1.30
H 0.78 -1.14 -0.39
H 1.11 -0.60 -2.81
H -0.38 0.48 -2.76
H 0.68 1.88 -1.00

C#C[C@H]1[C@H](C/N=N/c2ccncn2)CCCC[C@H]1C:

conformer,shape,relative energy (kJ/mol)
1,C3-C4-C5-N6 163°; C4-C5-N6-N7 119°; N6-N7-C8-C9 32°,0.0
2,C3-C4-C5-N6 -69°; C4-C5-N6-N7 -119°; N6-N7-C8-C9 138°,1.5
3,C3-C4-C5-N6 -54°; C4-C5-N6-N7 -114°; N6-N7-C8-C9 -18°,3.2
4,C3-C4-C5-N6 -56°; C4-C5-N6-N7 -120°; N6-N7-C8-C9 24°,3.5
5,C3-C4-C5-N6 167°; C4-C5-N6-N7 -125°; N6-N7-C8-C9 2°,4.1

C#C[C@H]1[C@@H](C/N=N/c2ccncn2)CCCC[C@H]1C:

conformer,shape,relative energy (kJ/mol)
1,C3-C4-C5-N6 -70°; C4-C5-N6-N7 120°; N6-N7-C8-C9 -28°,0.0
2,C3-C4-C5-N6 -68°; C4-C5-N6-N7 126°; N6-N7-C8-C9 34°,0.6
3,C3-C4-C5-N6 -178°; C4-C5-N6-N7 113°; N6-N7-C8-C9 30°,4.3
4,C3-C4-C5-N6 -56°; C4-C5-N6-N7 135°; N6-N7-C8-C9 34°,5.0
5,C3-C4-C5-N6 -60°; C4-C5-N6-N7 -121°; N6-N7-C8-C9 -31°,5.1

C#C[C@H]1[C@@H](C/N=N/c2ccncn2)CCCC[C@@H]1C:

conformer,shape,relative energy (kJ/mol)
1,C3-C4-C5-N6 -53°; C4-C5-N6-N7 -109°; N6-N7-C8-C9 -19°,0.0
2,C3-C4-C5-N6 -53°; C4-C5-N6-N7 -114°; N6-N7-C8-C9 -23°,0.0
3,C3-C4-C5-N6 -172°; C4-C5-N6-N7 -123°; N6-N7-C8-C9 28°,4.9
4,C3-C4-C5-N6 59°; C4-C5-N6-N7 -140°; N6-N7-C8-C9 -38°,8.7